## Electron affinities of radicals (calculated, gas phase, 298.15 K, machine-learned potential, ±2 kJ/mol)

radical: anion; electron affinity (kJ/mol)
[CH2]S(=O)(=O)N=CC=Cc1ccc(OC)cc1: [CH2-]S(=O)(=O)N=CC=Cc1ccc(OC)cc1; 228.5
[CH2]S(=O)(=O)N=CC=Cc1cccs1: [CH2-]S(=O)(=O)N=CC=Cc1cccs1; 233.2
COc1ccc(N=CC=CCC[O])cc1: COc1ccc(N=CC=CCC[O-])cc1; 242.6
[CH2]S(=O)(=O)N=CC=C[N+](=O)[O-]: [CH2-]S(=O)(=O)N=CC=C[N+](=O)[O-]; 291.0
[CH2]S(=O)(=O)C=CC=N[N+](=O)[O-]: [CH2-]S(=O)(=O)C=CC=N[N+](=O)[O-]; 316.5